Bond dissociation enthalpies, computed (gas phase, 298.15 K, machine-learned potential, ±0.5 kcal/mol)

COC1CC(=O)N(C=O)C1

{"bond": "C-O", "radicals_formed": "methoxy radical (C[O]) + O=CN1C[CH]CC1=O", "bond_dissociation_enthalpy_kcal_per_mol": 85.0}
{"bond": "C-O", "radicals_formed": "methyl radical ([CH3]) + [O]C1CC(=O)N(C=O)C1", "bond_dissociation_enthalpy_kcal_per_mol": 85.5}
{"bond": "C-H", "radicals_formed": "CO[C]1CC(=O)N(C=O)C1 + hydrogen atom ([H])", "bond_dissociation_enthalpy_kcal_per_mol": 95.6}
{"bond": "C-H", "radicals_formed": "COC1[CH]N(C=O)C(=O)C1 + hydrogen atom ([H])", "bond_dissociation_enthalpy_kcal_per_mol": 95.7}
{"bond": "C-H", "radicals_formed": "[CH2]OC1CC(=O)N(C=O)C1 + hydrogen atom ([H])", "bond_dissociation_enthalpy_kcal_per_mol": 96.5}
{"bond": "C-H", "radicals_formed": "COC1[CH]C(=O)N(C=O)C1 + hydrogen atom ([H])", "bond_dissociation_enthalpy_kcal_per_mol": 96.9}
{"bond": "C-H", "radicals_formed": "COC1CC(=O)N([C]=O)C1 + hydrogen atom ([H])", "bond_dissociation_enthalpy_kcal_per_mol": 97.4}
{"bond": "C-N", "radicals_formed": "COC1C[N]C(=O)C1 + formyl radical ([CH]=O)", "bond_dissociation_enthalpy_kcal_per_mol": 101.2}

COC1CC(=O)N(CO)C1

{"bond": "C-O", "radicals_formed": "methyl radical ([CH3]) + [O]C1CC(=O)N(CO)C1", "bond_dissociation_enthalpy_kcal_per_mol": 84.4}
{"bond": "C-O", "radicals_formed": "methoxy radical (C[O]) + O=C1C[CH]CN1CO", "bond_dissociation_enthalpy_kcal_per_mol": 84.8}
{"bond": "C-O", "radicals_formed": "[CH2]N1CC(OC)CC1=O + hydroxyl radical ([OH])", "bond_dissociation_enthalpy_kcal_per_mol": 91.1}
{"bond": "C-H", "radicals_formed": "COC1CC(=O)N([CH]O)C1 + hydrogen atom ([H])", "bond_dissociation_enthalpy_kcal_per_mol": 91.3}
{"bond": "C-H", "radicals_formed": "COC1[CH]N(CO)C(=O)C1 + hydrogen atom ([H])", "bond_dissociation_enthalpy_kcal_per_mol": 93.4}
{"bond": "C-H", "radicals_formed": "CO[C]1CC(=O)N(CO)C1 + hydrogen atom ([H])", "bond_dissociation_enthalpy_kcal_per_mol": 95.2}
{"bond": "C-N", "radicals_formed": "COC1C[N]C(=O)C1 + [CH2]O", "bond_dissociation_enthalpy_kcal_per_mol": 96.0}
{"bond": "C-H", "radicals_formed": "[CH2]OC1CC(=O)N(CO)C1 + hydrogen atom ([H])", "bond_dissociation_enthalpy_kcal_per_mol": 96.0}
{"bond": "C-H", "radicals_formed": "COC1[CH]C(=O)N(CO)C1 + hydrogen atom ([H])", "bond_dissociation_enthalpy_kcal_per_mol": 96.8}
{"bond": "O-H", "radicals_formed": "COC1CC(=O)N(C[O])C1 + hydrogen atom ([H])", "bond_dissociation_enthalpy_kcal_per_mol": 106.6}

COC1CC(=O)N(Cc2ccccc2)C1

{"bond": "C-N", "radicals_formed": "COC1C[N]C(=O)C1 + benzyl radical ([CH2]c1ccccc1)", "bond_dissociation_enthalpy_kcal_per_mol": 83.4}
{"bond": "C-O", "radicals_formed": "methyl radical ([CH3]) + [O]C1CC(=O)N(Cc2ccccc2)C1", "bond_dissociation_enthalpy_kcal_per_mol": 84.2}
{"bond": "C-O", "radicals_formed": "methoxy radical (C[O]) + O=C1C[CH]CN1Cc1ccccc1", "bond_dissociation_enthalpy_kcal_per_mol": 84.7}
{"bond": "C-H", "radicals_formed": "COC1CC(=O)N([CH]c2ccccc2)C1 + hydrogen atom ([H])", "bond_dissociation_enthalpy_kcal_per_mol": 87.1}
{"bond": "C-H", "radicals_formed": "COC1[CH]N(Cc2ccccc2)C(=O)C1 + hydrogen atom ([H])", "bond_dissociation_enthalpy_kcal_per_mol": 92.7}
{"bond": "C-H", "radicals_formed": "CO[C]1CC(=O)N(Cc2ccccc2)C1 + hydrogen atom ([H])", "bond_dissociation_enthalpy_kcal_per_mol": 95.1}
{"bond": "C-H", "radicals_formed": "[CH2]OC1CC(=O)N(Cc2ccccc2)C1 + hydrogen atom ([H])", "bond_dissociation_enthalpy_kcal_per_mol": 95.8}
{"bond": "C-C", "radicals_formed": "[CH2]N1CC(OC)CC1=O + phenyl radical ([c]1ccccc1)", "bond_dissociation_enthalpy_kcal_per_mol": 96.2}
{"bond": "C-H", "radicals_formed": "COC1[CH]C(=O)N(Cc2ccccc2)C1 + hydrogen atom ([H])", "bond_dissociation_enthalpy_kcal_per_mol": 96.9}
{"bond": "C-H", "radicals_formed": "COC1CC(=O)N(Cc2c[c]ccc2)C1 + hydrogen atom ([H])", "bond_dissociation_enthalpy_kcal_per_mol": 112.6}
{"bond": "C-H", "radicals_formed": "COC1CC(=O)N(Cc2[c]cccc2)C1 + hydrogen atom ([H])", "bond_dissociation_enthalpy_kcal_per_mol": 112.6}
{"bond": "C-H", "radicals_formed": "COC1CC(=O)N(Cc2cc[c]cc2)C1 + hydrogen atom ([H])", "bond_dissociation_enthalpy_kcal_per_mol": 112.8}